C60 fullerenes with a closed shell (from a machine-learned potential, ±17 kJ/mol), calculated

- C60 no. 1699: pairs of pentagons that share an edge 5, roundness (shortest over longest axis) 0.82, energy above the lowest C60 cage with a closed shell 481 kJ/mol
- C60 no. 1279: pairs of pentagons that share an edge 6, roundness (shortest over longest axis) 0.71, energy above the lowest C60 cage with a closed shell 564 kJ/mol
- C60 no. 1118: pairs of pentagons that share an edge 6, roundness (shortest over longest axis) 0.72, energy above the lowest C60 cage with a closed shell 564 kJ/mol
- C60 no. 1606: pairs of pentagons that share an edge 6, roundness (shortest over longest axis) 0.79, energy above the lowest C60 cage with a closed shell 580 kJ/mol
- C60 no. 1269: pairs of pentagons that share an edge 7, roundness (shortest over longest axis) 0.71, energy above the lowest C60 cage with a closed shell 679 kJ/mol
- C60 no. 1562: pairs of pentagons that share an edge 7, roundness (shortest over longest axis) 0.70, energy above the lowest C60 cage with a closed shell 703 kJ/mol
- C60 no. 846: pairs of pentagons that share an edge 8, roundness (shortest over longest axis) 0.76, energy above the lowest C60 cage with a closed shell 705 kJ/mol
- C60 no. 1440: pairs of pentagons that share an edge 7, roundness (shortest over longest axis) 0.71, energy above the lowest C60 cage with a closed shell 709 kJ/mol
- C60 no. 528: pairs of pentagons that share an edge 8, roundness (shortest over longest axis) 0.69, energy above the lowest C60 cage with a closed shell 736 kJ/mol
- C60 no. 597: pairs of pentagons that share an edge 8, roundness (shortest over longest axis) 0.72, energy above the lowest C60 cage with a closed shell 745 kJ/mol
- C60 no. 1109: pairs of pentagons that share an edge 8, roundness (shortest over longest axis) 0.66, energy above the lowest C60 cage with a closed shell 752 kJ/mol
- C60 no. 924: pairs of pentagons that share an edge 8, roundness (shortest over longest axis) 0.66, energy above the lowest C60 cage with a closed shell 784 kJ/mol
- C60 no. 1093: pairs of pentagons that share an edge 9, roundness (shortest over longest axis) 0.82, energy above the lowest C60 cage with a closed shell 796 kJ/mol
- C60 no. 187: pairs of pentagons that share an edge 9, roundness (shortest over longest axis) 0.69, energy above the lowest C60 cage with a closed shell 811 kJ/mol
- C60 no. 204: pairs of pentagons that share an edge 9, roundness (shortest over longest axis) 0.73, energy above the lowest C60 cage with a closed shell 812 kJ/mol
- C60 no. 1469: pairs of pentagons that share an edge 8, roundness (shortest over longest axis) 0.68, energy above the lowest C60 cage with a closed shell 829 kJ/mol
- C60 no. 1060: pairs of pentagons that share an edge 9, roundness (shortest over longest axis) 0.78, energy above the lowest C60 cage with a closed shell 829 kJ/mol
- C60 no. 1216: pairs of pentagons that share an edge 9, roundness (shortest over longest axis) 0.66, energy above the lowest C60 cage with a closed shell 908 kJ/mol
- C60 no. 686: pairs of pentagons that share an edge 11, roundness (shortest over longest axis) 0.70, energy above the lowest C60 cage with a closed shell 934 kJ/mol
- C60 no. 1026: pairs of pentagons that share an edge 11, roundness (shortest over longest axis) 0.61, energy above the lowest C60 cage with a closed shell 1205 kJ/mol

---

Isomers of C60 with a closed shell (machine-learned potential, ±4 kcal/mol)

{"cage": "C60 no. 1620", "pairs of pentagons that share an edge": "7", "roundness (shortest over longest axis)": "0.75", "energy above the lowest C60 cage with a closed shell (kcal/mol)": "141.2"}
{"cage": "C60 no. 1208", "pairs of pentagons that share an edge": "7", "roundness (shortest over longest axis)": "0.71", "energy above the lowest C60 cage with a closed shell (kcal/mol)": "153.9"}
{"cage": "C60 no. 584", "pairs of pentagons that share an edge": "10", "roundness (shortest over longest axis)": "0.67", "energy above the lowest C60 cage with a closed shell (kcal/mol)": "201.6"}
{"cage": "C60 no. 1660", "pairs of pentagons that share an edge": "6", "roundness (shortest over longest axis)": "0.83", "energy above the lowest C60 cage with a closed shell (kcal/mol)": "138.8"}
{"cage": "C60 no. 579", "pairs of pentagons that share an edge": "8", "roundness (shortest over longest axis)": "0.72", "energy above the lowest C60 cage with a closed shell (kcal/mol)": "173.8"}
{"cage": "C60 no. 789", "pairs of pentagons that share an edge": "7", "roundness (shortest over longest axis)": "0.76", "energy above the lowest C60 cage with a closed shell (kcal/mol)": "146.1"}
{"cage": "C60 no. 1663", "pairs of pentagons that share an edge": "6", "roundness (shortest over longest axis)": "0.89", "energy above the lowest C60 cage with a closed shell (kcal/mol)": "128.7"}
{"cage": "C60 no. 995", "pairs of pentagons that share an edge": "7", "roundness (shortest over longest axis)": "0.76", "energy above the lowest C60 cage with a closed shell (kcal/mol)": "164.6"}
{"cage": "C60 no. 1357", "pairs of pentagons that share an edge": "6", "roundness (shortest over longest axis)": "0.74", "energy above the lowest C60 cage with a closed shell (kcal/mol)": "139.3"}
{"cage": "C60 no. 1115", "pairs of pentagons that share an edge": "6", "roundness (shortest over longest axis)": "0.70", "energy above the lowest C60 cage with a closed shell (kcal/mol)": "129.6"}
{"cage": "C60 no. 1749", "pairs of pentagons that share an edge": "5", "roundness (shortest over longest axis)": "0.87", "energy above the lowest C60 cage with a closed shell (kcal/mol)": "111.8"}
{"cage": "C60 no. 800", "pairs of pentagons that share an edge": "7", "roundness (shortest over longest axis)": "0.74", "energy above the lowest C60 cage with a closed shell (kcal/mol)": "150.1"}
{"cage": "C60 no. 961", "pairs of pentagons that share an edge": "7", "roundness (shortest over longest axis)": "0.83", "energy above the lowest C60 cage with a closed shell (kcal/mol)": "139.2"}
{"cage": "C60 no. 783", "pairs of pentagons that share an edge": "7", "roundness (shortest over longest axis)": "0.74", "energy above the lowest C60 cage with a closed shell (kcal/mol)": "146.6"}
{"cage": "C60 no. 931", "pairs of pentagons that share an edge": "5", "roundness (shortest over longest axis)": "0.72", "energy above the lowest C60 cage with a closed shell (kcal/mol)": "113.1"}
{"cage": "C60 no. 1046", "pairs of pentagons that share an edge": "9", "roundness (shortest over longest axis)": "0.74", "energy above the lowest C60 cage with a closed shell (kcal/mol)": "196.6"}
{"cage": "C60 no. 1776", "pairs of pentagons that share an edge": "5", "roundness (shortest over longest axis)": "0.80", "energy above the lowest C60 cage with a closed shell (kcal/mol)": "123.8"}
{"cage": "C60 no. 647", "pairs of pentagons that share an edge": "10", "roundness (shortest over longest axis)": "0.66", "energy above the lowest C60 cage with a closed shell (kcal/mol)": "223.5"}
{"cage": "C60 no. 973", "pairs of pentagons that share an edge": "9", "roundness (shortest over longest axis)": "0.79", "energy above the lowest C60 cage with a closed shell (kcal/mol)": "190.4"}
{"cage": "C60 no. 393", "pairs of pentagons that share an edge": "9", "roundness (shortest over longest axis)": "0.60", "energy above the lowest C60 cage with a closed shell (kcal/mol)": "204.5"}
{"cage": "C60 no. 127", "pairs of pentagons that share an edge": "9", "roundness (shortest over longest axis)": "0.67", "energy above the lowest C60 cage with a closed shell (kcal/mol)": "207.2"}
{"cage": "C60 no. 494", "pairs of pentagons that share an edge": "10", "roundness (shortest over longest axis)": "0.65", "energy above the lowest C60 cage with a closed shell (kcal/mol)": "206.9"}
{"cage": "C60 no. 1668", "pairs of pentagons that share an edge": "6", "roundness (shortest over longest axis)": "0.85", "energy above the lowest C60 cage with a closed shell (kcal/mol)": "134.4"}
{"cage": "C60 no. 985", "pairs of pentagons that share an edge": "8", "roundness (shortest over longest axis)": "0.66", "energy above the lowest C60 cage with a closed shell (kcal/mol)": "217.5"}
{"cage": "C60 no. 1020", "pairs of pentagons that share an edge": "8", "roundness (shortest over longest axis)": "0.75", "energy above the lowest C60 cage with a closed shell (kcal/mol)": "180.2"}
{"cage": "C60 no. 1804", "pairs of pentagons that share an edge": "3", "roundness (shortest over longest axis)": "0.91", "energy above the lowest C60 cage with a closed shell (kcal/mol)": "56.9"}
{"cage": "C60 no. 341", "pairs of pentagons that share an edge": "8", "roundness (shortest over longest axis)": "0.63", "energy above the lowest C60 cage with a closed shell (kcal/mol)": "187.1"}
{"cage": "C60 no. 628", "pairs of pentagons that share an edge": "9", "roundness (shortest over longest axis)": "0.62", "energy above the lowest C60 cage with a closed shell (kcal/mol)": "221.6"}
{"cage": "C60 no. 1558", "pairs of pentagons that share an edge": "5", "roundness (shortest over longest axis)": "0.76", "energy above the lowest C60 cage with a closed shell (kcal/mol)": "120.1"}
{"cage": "C60 no. 323", "pairs of pentagons that share an edge": "10", "roundness (shortest over longest axis)": "0.60", "energy above the lowest C60 cage with a closed shell (kcal/mol)": "229.5"}